## Computed conformers (gas phase, atoms numbered as in the SMILES, hydrogens last, ±0.4 kJ/mol)

### C#C[C@H]1CC[C@@H](c2ccc(F)cc2)C1

| conformer | shape | relative energy (kJ/mol) |
| --- | --- | --- |
| 1 | C5-C6-C7-C8 -114° | 0.00 |
| 2 | C5-C6-C7-C8 -125° | 1.61 |
| 3 | C5-C6-C7-C8 -67° | 4.20 |
| 4 | C5-C6-C7-C8 171° | 6.27 |

### C#CC[C@H]1CC[C@H](Br)C1

| conformer | shape | relative energy (kJ/mol) |
| --- | --- | --- |
| 1 | C2-C3-C4-C5 -57° | 0.00 |
| 2 | C2-C3-C4-C5 -178° | 3.42 |

### C#CC[C@H]1CC[C@@H](C#CC)C1

| conformer | shape | relative energy (kJ/mol) |
| --- | --- | --- |
| 1 | C2-C3-C4-C5 -57° | 0.00 |
| 2 | C2-C3-C4-C5 63° | 2.41 |
| 3 | C2-C3-C4-C5 64° | 2.79 |
| 4 | C2-C3-C4-C5 -179° | 2.85 |
| 5 | C2-C3-C4-C5 179° | 3.06 |

### C#CC[C@H]1CC[C@@H](C(=O)OC)C1

| conformer | shape | relative energy (kJ/mol) |
| --- | --- | --- |
| 1 | C2-C3-C4-C5 -177°; C6-C7-C8-O9 19°; C7-C8-O10-C11 -176° | 0.00 |
| 2 | C2-C3-C4-C5 -179°; C6-C7-C8-O9 18°; C7-C8-O10-C11 -176° | 0.62 |
| 3 | C2-C3-C4-C5 63°; C6-C7-C8-O9 31°; C7-C8-O10-C11 -176° | 0.75 |
| 4 | C2-C3-C4-C5 64°; C6-C7-C8-O9 17°; C7-C8-O10-C11 -177° | 1.14 |
| 5 | C2-C3-C4-C5 -59°; C6-C7-C8-O9 9°; C7-C8-O10-C11 -177° | 1.23 |